Distorted molecules, calculated positions (bohr), displacements from the relaxed shape (bohr), forces (hartree/bohr, ±0.00018) and work on the way back, half of force times distance (hartree). Atoms in the order of the SMILES, hydrogens last

O[C@@H](C[SiH3])[C@@H](O)CCl

atom x y z dx dy dz Fx Fy Fz work
O1 -1.027 0.077 2.706 -0.004 -0.092 0.062 -0.0390 -0.0757 -0.0563 -0.0018
C2 0.506 0.185 0.435 0.131 -0.335 0.052 -0.0840 0.2469 0.0512 0.0455
C3 1.969 -1.744 -0.029 -0.194 -0.058 0.077 0.1447 -0.1465 -0.0972 0.0135
Si4 4.346 -2.673 2.839 0.334 -0.090 0.054 -0.2281 0.2128 0.0555 0.0462
C5 -1.502 1.261 -1.908 -0.070 0.309 -0.083 0.1732 -0.2598 -0.0348 0.0448
O6 -2.766 -1.108 -1.818 0.276 0.077 0.075 -0.1217 0.0155 -0.0705 0.0188
C7 -2.618 3.227 -1.257 0.303 -0.139 0.188 -0.1584 0.2242 0.0478 0.0351
Cl8 -4.963 3.856 -4.243 0.180 0.086 -0.280 -0.0004 -0.0059 0.0159 0.0025
H9 -2.235 -1.421 1.950 0.016 -0.294 -0.343 0.0326 0.0534 0.0415 0.0147
H10 1.480 2.203 0.745 0.005 -0.038 0.069 -0.0010 -0.0469 -0.0015 -0.0008
H11 0.987 -3.387 -1.061 -0.091 -0.070 -0.301 0.0082 0.0149 0.0292 0.0053
H12 3.329 -1.231 -1.864 -0.143 -0.039 -0.238 -0.0267 -0.0053 0.0462 0.0035
H13 5.087 0.075 3.745 0.067 0.362 -0.264 0.0005 -0.0324 -0.0052 0.0052
H14 5.769 -4.165 2.242 -0.388 0.036 0.225 0.1898 -0.1793 -0.0770 0.0487
H15 2.452 -3.954 4.468 -0.008 0.045 -0.145 0.0087 0.0043 0.0081 0.0005
H16 -0.440 1.042 -3.618 -0.100 -0.049 -0.041 0.0127 0.0213 -0.0099 0.0010
H17 -4.490 -0.774 -3.144 -0.107 0.059 -0.077 0.0711 -0.0181 0.0580 0.0066
H18 -1.908 5.273 -1.523 -0.221 0.268 -0.058 0.0022 -0.0438 0.0193 0.0067
H19 -3.923 2.791 0.396 0.065 -0.508 0.092 0.0154 0.0205 -0.0205 0.0056

Sum of the work: 0.3015 hartree. Energy above the relaxed shape: 0.2833 hartree

CS/C=C(\C)Oc1ccccc1

atom x y z dx dy dz Fx Fy Fz work
C1 2.783 -7.255 2.693 0.000 0.000 0.000 0.0001 -0.0003 -0.0001 0.0000
S2 -0.322 -6.798 1.368 0.000 0.000 0.000 -0.0002 0.0000 -0.0003 0.0000
C3 -0.692 -3.579 2.022 0.000 0.000 0.000 0.0002 0.0000 0.0005 0.0000
C4 -1.723 -1.931 0.411 0.000 0.000 0.000 -0.0004 0.0007 -0.0004 0.0000
C5 -2.586 -2.427 -2.224 0.000 0.000 0.000 0.0003 0.0001 -0.0004 0.0000
O6 -2.276 0.456 1.348 0.000 0.000 0.000 -0.0006 0.0001 0.0006 0.0000
C7 -1.051 2.468 0.259 0.000 0.000 0.000 0.0028 0.0048 -0.0024 0.0000
C8 1.264 2.232 -0.961 0.000 0.000 0.000 -0.0005 0.0002 0.0002 0.0000
C9 2.412 4.380 -1.959 0.000 0.000 0.000 -0.0052 0.0013 0.0025 0.0000
C10 1.278 6.735 -1.729 0.000 0.000 0.000 -0.0254 0.0188 0.0107 0.0000
C11 -1.103 7.088 -0.468 -0.072 0.146 0.014 0.0600 -0.1227 -0.0127 0.0112
C12 -2.204 4.817 0.508 0.000 0.000 0.000 -0.0005 0.0335 -0.0056 0.0000
H13 3.196 -9.265 2.570 0.000 0.000 0.000 -0.0001 0.0002 0.0000 0.0000
H14 2.810 -6.686 4.668 0.000 0.000 0.000 0.0001 0.0001 0.0001 0.0000
H15 4.192 -6.202 1.633 0.000 0.000 0.000 0.0001 0.0000 0.0001 0.0000
H16 -0.204 -2.942 3.905 0.000 0.000 0.000 0.0000 0.0000 -0.0001 0.0000
H17 -1.806 -4.196 -2.917 0.000 0.000 0.000 -0.0001 0.0001 0.0001 0.0000
H18 -2.011 -0.891 -3.470 0.000 0.000 0.000 0.0000 -0.0003 0.0001 0.0000
H19 -4.643 -2.540 -2.282 0.000 0.000 0.000 -0.0001 0.0000 0.0002 0.0000
H20 2.155 0.401 -1.115 0.000 0.000 0.000 0.0001 -0.0001 0.0000 0.0000
H21 4.209 4.198 -2.914 0.000 0.000 0.000 -0.0006 0.0009 0.0001 0.0000
H22 2.177 8.391 -2.511 0.000 0.000 0.000 0.0030 -0.0005 -0.0014 0.0000
H23 -1.929 8.766 -0.289 0.000 0.000 0.000 -0.0326 0.0659 0.0070 0.0000
H24 -4.000 4.938 1.472 0.000 0.000 0.000 -0.0007 -0.0029 0.0009 0.0000

Sum of the work: 0.0112 hartree. Energy above the relaxed shape: 0.0108 hartree

CO[C@@H](O)CC(C)(C)C

atom x y z dx dy dz Fx Fy Fz work
C1 3.065 -0.414 4.989 0.009 -0.019 -0.064 0.0157 0.0007 0.0050 0.0001
O2 1.526 -1.238 2.982 0.124 -0.127 -0.090 -0.0230 0.0252 0.0228 0.0041
C3 2.542 -0.865 0.665 -0.023 0.163 -0.032 0.0259 -0.0822 0.0091 0.0071
O4 4.410 -2.972 0.396 -0.100 -0.135 -0.105 0.0902 0.2222 -0.0130 0.0188
C5 0.651 -1.345 -1.234 0.072 0.081 0.093 -0.0437 -0.0291 -0.0849 0.0067
C6 -1.542 0.523 -1.750 0.034 0.008 -0.225 0.0164 0.0040 0.1483 0.0164
C7 -2.782 0.281 -4.035 0.011 0.090 0.090 -0.0094 -0.0436 -0.1257 0.0077
C8 -0.671 3.197 -1.176 -0.112 -0.010 0.119 0.0635 -0.0395 -0.1158 0.0102
C9 -3.578 -0.061 0.402 0.018 -0.133 -0.090 -0.0095 0.0973 0.0072 0.0069
H10 1.886 -0.459 6.689 -0.086 0.018 -0.105 0.0061 -0.0006 -0.0038 0.0001
H11 3.769 1.572 4.686 0.027 0.039 -0.079 -0.0056 -0.0189 0.0019 0.0005
H12 4.680 -1.761 5.133 0.011 -0.091 -0.045 -0.0085 0.0146 0.0046 0.0008
H13 3.542 0.853 0.410 0.005 0.072 -0.052 0.0156 0.0138 0.0022 -0.0005
H14 3.891 -4.462 0.436 0.167 0.014 -0.098 -0.0848 -0.1749 0.0065 0.0086
H15 -0.233 -3.300 -0.926 0.000 0.013 0.129 0.0151 0.0253 -0.0022 0.0000
H16 1.616 -1.446 -3.158 0.010 0.020 -0.040 -0.0032 -0.0031 0.0249 0.0005
H17 -1.431 0.626 -5.724 0.009 0.041 -0.096 -0.0168 -0.0051 0.0229 0.0013
H18 -4.344 1.560 -4.422 0.047 0.084 -0.080 -0.0034 -0.0013 0.0092 0.0005
H19 -3.422 -1.783 -4.318 0.065 -0.049 0.057 0.0036 0.0315 0.0023 0.0006
H20 0.994 3.632 -2.733 0.048 0.073 -0.072 -0.0363 -0.0062 0.0370 0.0024
H21 0.087 3.540 0.516 -0.089 -0.031 -0.080 0.0231 0.0101 0.0697 0.0040
H22 -2.096 4.345 -1.689 -0.029 -0.219 -0.036 -0.0488 0.0484 -0.0090 0.0044
H23 -4.453 -1.805 0.242 -0.062 0.018 -0.075 -0.0140 -0.0361 -0.0037 -0.0002
H24 -2.747 0.262 2.325 0.072 -0.005 -0.058 -0.0078 -0.0091 -0.0188 -0.0003
H25 -5.245 1.578 0.224 -0.113 0.149 -0.035 0.0397 -0.0433 0.0035 0.0055

Sum of the work: 0.1063 hartree. Energy above the relaxed shape: 0.1046 hartree